**Reaction enthalpies from bond strengths, computed (gas phase, 298.15 K, bond dissociation enthalpies in kJ/mol, ±2 kJ/mol)**

COC=COP(=O)(O)O + ammonia (N) → CON + C=COP(=O)(O)O; broken O-C in COC=COP(=O)(O)O 428.4, N-H in ammonia (N) 448.6; formed O-N in CON 231.3, C-H in C=COP(=O)(O)O 479.7; ΔH 877.0 - 711.0 = 166.0 kJ/mol